**Tautomeric equilibria, calculated (gas phase, 298.15 K, ±0.7 kcal/mol)**

tautomer A	tautomer B	ΔH (A to B) (kcal/mol)	ΔG (A to B) (kcal/mol)
COC(O)=C1C=C1c1ccc(C(F)(F)F)cc1	COC(=O)C1C=C1c1ccc(C(F)(F)F)cc1	-38.8	-38.1